Calculated geometry (isolated molecules, Å, at the energy minimum)

18
C7H8FNO
C 0.67 -0.43 -0.22
C -1.19 0.57 0.95
H -1.55 1.70 -1.32
C -0.96 -0.27 2.02
C -0.37 0.49 -0.18
O 1.93 -2.14 0.77
N -0.60 1.39 -1.23
H -0.10 2.22 -3.02
H -1.99 1.29 0.98
H 1.29 -0.56 -1.10
C 0.09 -1.19 2.00
H 1.97 -2.67 1.57
F -0.13 0.23 -3.21
H 0.27 -1.84 2.85
H 1.21 1.32 -2.20
C 0.90 -1.26 0.88
H -1.60 -0.21 2.89
C 0.14 1.35 -2.42

Structure: Oc1cccc(NCF)c1